One bond to hydrogen stretched or pressed, calculated positions (bohr) and forces (hartree/bohr, ±0.00018). Atoms in the order of the SMILES, hydrogens last

molecule,bond,relaxed length (bohr),length (bohr),"force on H, away from its neighbour (hartree/bohr)",energy above the relaxed shape (hartree)
OB(O)/C=C/c1cccc(-c2ccncc2)c1,C17–H29,2.043,2.246,-0.0538,0.0060
O=C[C@@H](Cc1cccs1)C1CC1,C10–H20,2.048,1.802,0.1271,0.0137

OB(O)/C=C/c1cccc(-c2ccncc2)c1

29
positions, forces
O -2.141 -7.992 -6.226 -0.0001 -0.0003 -0.0002
B -1.141 -5.631 -6.564 0.0002 0.0002 0.0001
O -0.412 -4.970 -8.942 -0.0001 -0.0003 -0.0005
C -0.808 -3.702 -4.375 0.0001 0.0004 -0.0002
C 0.147 -1.382 -4.780 -0.0003 -0.0010 -0.0004
C 0.552 0.619 -2.905 -0.0004 -0.0017 0.0008
C 1.369 2.990 -3.731 -0.0002 0.0000 0.0003
C 1.771 4.942 -2.021 0.0003 0.0004 -0.0004
C 1.375 4.551 0.539 0.0000 -0.0005 0.0003
C 0.566 2.189 1.417 -0.0008 -0.0017 0.0006
C 0.141 1.756 4.142 0.0000 -0.0001 0.0003
C 1.663 2.884 5.974 -0.0002 -0.0001 -0.0002
C 1.185 2.413 8.511 -0.0003 -0.0003 0.0000
N -0.671 0.920 9.344 0.0000 0.0001 -0.0003
C -2.125 -0.154 7.582 0.0000 0.0000 0.0009
C -1.804 0.199 5.003 -0.0006 0.0000 -0.0007
C 0.167 0.252 -0.319 -0.0135 -0.0439 0.0167
H -2.613 -8.335 -4.516 0.0000 0.0000 0.0002
H -0.712 -6.310 -10.127 0.0001 0.0003 0.0002
H -1.366 -4.217 -2.467 0.0001 0.0000 -0.0003
H 0.674 -0.891 -6.701 0.0000 0.0000 0.0001
H 1.681 3.297 -5.729 0.0000 -0.0002 0.0001
H 2.387 6.772 -2.689 -0.0002 -0.0003 0.0001
H 1.655 6.082 1.864 -0.0002 -0.0003 -0.0001
H 3.229 4.080 5.440 0.0002 0.0001 0.0000
H 2.358 3.271 9.949 0.0003 0.0001 0.0002
H -3.633 -1.351 8.274 0.0001 0.0002 -0.0002
H -3.088 -0.694 3.686 0.0004 0.0003 0.0005
H -0.458 -1.769 0.437 0.0151 0.0484 -0.0179

O=C[C@@H](Cc1cccs1)C1CC1

24
positions, forces
O 6.613 2.285 -0.189 0.0004 0.0000 0.0001
C 4.597 2.858 -1.088 -0.0010 0.0001 -0.0002
C 2.220 1.288 -0.880 0.0001 -0.0004 -0.0026
C 2.701 -1.148 0.597 -0.0005 0.0003 0.0007
C 0.464 -2.875 0.625 0.0004 0.0000 -0.0003
C -1.168 -3.351 2.566 -0.0001 0.0001 0.0001
C -3.176 -5.008 1.886 -0.0003 0.0000 0.0010
C -3.033 -5.764 -0.572 -0.0005 -0.0007 -0.0008
S -0.457 -4.478 -2.056 0.0001 0.0002 -0.0001
C 0.155 2.912 0.238 -0.0203 -0.0358 -0.1158
C -1.226 4.768 -1.420 -0.0003 -0.0012 -0.0010
C -2.551 2.445 -0.466 -0.0004 0.0001 -0.0012
H 4.365 4.660 -2.119 0.0002 -0.0003 0.0000
H 1.660 0.825 -2.825 0.0005 -0.0001 0.0003
H 3.184 -0.667 2.544 0.0000 -0.0002 -0.0003
H 4.352 -2.093 -0.190 0.0002 -0.0002 -0.0001
H -0.941 -2.524 4.418 0.0000 0.0000 0.0001
H -4.644 -5.614 3.165 0.0002 0.0001 -0.0003
H -4.275 -7.025 -1.579 0.0003 0.0004 0.0002
H 0.458 3.433 1.936 0.0208 0.0370 0.1198
H -1.741 6.572 -0.623 0.0000 0.0002 0.0003
H -0.716 4.818 -3.396 -0.0002 0.0001 -0.0001
H -3.961 2.675 0.988 0.0003 0.0000 0.0000
H -2.922 0.937 -1.791 0.0000 0.0003 0.0000